Calculated electron affinities of radicals (gas phase, 298.15 K, from a machine-learned potential, ±0.5 kcal/mol)

radical	anion	electron affinity (kcal/mol)
CSCC=N[CH]C=O	CSCC=N[CH-]C=O	49.8